# Reaction enthalpies from bond strengths, calculated (gas phase, 298.15 K, bond dissociation enthalpies in kJ/mol, from a machine-learned potential, ±1.8 kJ/mol)

CCC#CCCl + [H][H] → C + CC#CCCl: ΔH -54.8 kJ/mol
  broken: C-C in CCC#CCCl 329.3, H-H in [H][H] 435.4
  formed: C-H in C 438.0, C-H in CC#CCCl 381.5